Distorted molecules, computed positions (Å) and forces (eV/Å, ±0.009). Atoms in the order of the SMILES, hydrogens last

O=C(O)CCNC(=O)CC(=O)O

Energy above the relaxed shape: 4.658 eV

atom x y z Fx Fy Fz
O1 -1.494 0.563 -2.315 0.960 -6.938 -1.231
C2 -1.078 -0.724 -2.530 -8.198 8.092 -2.636
O3 -1.734 -1.641 -3.290 -2.085 1.617 0.511
C4 0.136 -1.102 -2.148 4.517 -0.529 8.082
C5 0.874 0.072 -1.413 3.727 0.885 -0.133
N6 0.356 0.633 -0.204 -5.341 2.670 -2.413
C7 0.449 0.114 0.986 1.577 -1.067 4.400
O8 1.373 -0.646 1.337 -0.259 -0.412 -1.525
C9 -0.448 0.592 2.217 6.314 8.246 -6.032
C10 0.346 0.858 3.400 -3.861 3.341 5.296
O11 -0.181 1.736 4.243 3.166 -3.838 -3.730
O12 1.279 0.036 3.722 0.130 2.183 4.685
H13 -2.694 -1.338 -3.506 2.557 -0.357 0.647
H14 0.755 -1.388 -2.880 2.021 -1.769 -2.633
H15 -0.015 -1.858 -1.295 0.499 0.226 -1.554
H16 2.008 -0.051 -1.076 -2.208 -0.904 -1.321
H17 0.917 0.908 -2.122 -0.045 -0.262 0.150
H18 -0.554 1.251 -0.435 2.637 -1.966 1.000
H19 -1.123 -0.053 2.278 -6.173 -4.926 1.072
H20 -0.683 1.686 1.848 -0.875 -2.225 0.953
H21 1.623 -0.436 3.030 0.941 -2.067 -3.588

CC(=O)OC[C@](O)(C#N)c1ccco1

Energy above the relaxed shape: 1.923 eV

atom x y z Fx Fy Fz
C1 -0.836 2.100 3.348 1.084 -0.890 3.760
C2 -0.073 1.528 2.278 5.242 1.901 -3.771
O3 0.862 2.137 1.641 -2.712 -0.900 1.989
O4 -0.310 0.296 1.995 -2.020 -2.859 0.026
C5 0.266 -0.458 0.827 3.234 7.234 2.433
C6 0.023 0.303 -0.437 -0.005 -3.493 -3.291
O7 0.949 1.233 -0.810 0.113 -0.765 -1.744
C8 -1.362 0.762 -0.581 3.854 -1.150 0.496
N9 -2.421 1.125 -0.502 -4.197 1.423 0.039
C10 0.214 -0.914 -1.516 0.684 1.860 -0.415
C11 1.084 -1.033 -2.608 -0.412 0.145 1.427
C12 0.822 -2.295 -3.218 -4.546 1.628 5.287
C13 -0.285 -2.773 -2.464 1.356 -1.450 -1.934
O14 -0.642 -1.984 -1.447 0.949 1.220 -0.156
H15 -0.807 1.306 4.220 0.101 1.685 -1.420
H16 -0.439 3.081 3.690 -0.419 -0.883 -0.428
H17 -1.842 2.104 3.095 -1.910 0.422 -0.572
H18 1.350 -0.329 1.063 -0.565 -0.750 -0.710
H19 -0.055 -1.386 0.883 -1.881 -4.067 0.331
H20 1.106 1.804 -0.088 0.259 1.146 1.750
H21 1.868 -0.341 -2.889 -0.329 -0.014 0.243
H22 1.281 -2.721 -3.981 1.775 -1.856 -3.226
H23 -0.861 -3.698 -2.520 0.341 0.413 -0.114

CC#Cc1cccc(COC(C)=O)c1

Energy above the relaxed shape: 5.045 eV

atom x y z Fx Fy Fz
C1 -1.997 3.935 3.261 -4.261 -8.424 -7.290
C2 -1.212 2.781 2.436 -11.417 19.173 9.955
C3 -0.696 1.914 2.081 11.158 -17.370 -8.755
C4 0.081 0.889 1.383 0.440 -1.709 0.799
C5 1.403 0.573 1.583 2.806 7.530 5.493
C6 2.213 -0.369 1.152 4.072 -2.946 -1.472
C7 1.673 -1.338 0.300 -0.761 2.214 1.787
C8 0.325 -1.172 0.144 -1.687 -3.682 -2.875
C9 -0.484 -2.210 -0.702 6.927 0.175 -2.853
O10 -0.701 -1.726 -2.129 2.247 -0.688 0.811
C11 0.443 -1.894 -2.919 -1.063 0.606 0.226
C12 0.129 -1.196 -4.278 2.220 -0.229 0.309
O13 1.456 -2.475 -2.567 -1.524 0.953 -0.702
C14 -0.409 -0.192 0.676 -4.580 3.450 0.646
H15 -2.528 3.480 4.030 -0.637 -0.561 1.410
H16 -1.521 4.700 3.442 5.495 7.161 2.358
H17 -2.744 4.306 2.472 0.589 -0.617 1.234
H18 2.026 1.354 2.319 -1.758 -1.773 -1.785
H19 3.352 -0.355 1.435 -2.525 -0.081 -0.532
H20 2.150 -2.152 -0.089 1.334 -1.753 -1.019
H21 -1.412 -2.332 -0.428 -4.645 -0.919 1.915
H22 0.183 -3.170 -0.813 -1.718 1.605 0.425
H23 0.972 -1.496 -4.972 -1.076 0.565 0.641
H24 0.076 -0.076 -4.176 0.148 -1.253 0.089
H25 -0.809 -1.557 -4.655 -0.394 -0.142 -0.105
H26 -1.510 -0.035 0.600 0.609 -1.287 -0.709

O/N=C(\CC1CC1)c1ccc(C(F)(F)F)cc1

Energy above the relaxed shape: 0.471 eV

atom x y z Fx Fy Fz
O1 -0.428 -3.302 -1.324 -0.003 -0.008 -0.006
N2 -0.934 -2.003 -1.198 -0.004 0.028 0.016
C3 -0.040 -1.158 -0.829 0.011 0.004 -0.010
C4 1.395 -1.512 -0.556 -0.009 -0.027 0.004
C5 1.686 -1.543 0.928 0.004 -0.023 -0.007
C6 2.726 -2.496 1.442 -0.011 -0.004 -0.033
C7 1.267 -2.753 1.712 0.007 0.007 -0.024
C8 -0.519 0.232 -0.645 0.637 0.222 0.072
C9 0.383 1.276 -0.438 0.185 -0.973 -0.139
C10 -0.063 2.583 -0.270 5.243 -0.587 0.189
C11 -1.313 2.833 -0.304 -8.932 1.721 -0.168
C12 -1.929 4.248 -0.084 1.142 -0.664 -0.033
F13 -0.971 5.166 -0.234 0.008 0.344 0.000
F14 -2.916 4.557 -0.934 0.232 -0.354 0.095
F15 -2.428 4.399 1.152 0.023 -0.193 -0.170
C16 -2.337 1.822 -0.504 1.859 -0.068 0.100
C17 -1.889 0.525 -0.668 -0.678 0.368 0.005
H18 -1.200 -3.784 -1.631 0.006 0.006 0.003
H19 1.601 -2.491 -0.983 -0.003 0.018 0.011
H20 2.049 -0.797 -1.057 0.005 0.006 -0.002
H21 1.608 -0.593 1.439 -0.002 0.000 0.002
H22 3.219 -3.128 0.718 -0.006 0.011 0.013
H23 3.346 -2.176 2.265 0.015 0.005 0.021
H24 0.906 -2.606 2.717 -0.004 -0.003 0.013
H25 0.788 -3.548 1.160 0.002 0.005 0.005
H26 1.445 1.084 -0.411 0.001 -0.032 -0.002
H27 0.646 3.382 -0.117 0.131 -0.015 0.008
H28 -3.395 2.039 -0.527 0.133 0.243 0.042
H29 -2.594 -0.279 -0.818 0.010 -0.036 -0.006